Distorted molecules: calculated positions (Å) and forces (eV/Å, ±0.009); atoms in the order of the SMILES, hydrogens last

C#C[C@@H](O)Cc1ccncc1:

Energy above the relaxed shape: 0.262 eV

Positions:
C1 -2.596 -1.449 0.970
C2 -1.508 -1.754 0.532
C3 -0.214 -2.071 -0.070
O4 -0.224 -1.989 -1.457
C5 0.909 -1.157 0.516
C6 0.692 0.306 0.154
C7 0.003 1.180 0.975
C8 -0.175 2.484 0.609
N9 0.298 2.983 -0.592
C10 0.953 2.150 -1.341
C11 1.191 0.775 -1.036
H12 -3.542 -1.227 1.349
H13 0.051 -3.092 0.157
H14 -0.561 -1.136 -1.703
H15 0.946 -1.271 1.615
H16 1.804 -1.515 0.158
H17 -0.368 0.831 1.932
H18 -0.734 3.148 1.228
H19 1.312 2.584 -2.299
H20 1.750 0.156 -1.737

Forces:
C1 1.232 -0.369 -0.464
C2 -0.785 0.132 0.128
C3 0.682 0.638 0.868
O4 0.021 -0.556 -0.644
C5 -2.433 0.905 1.424
C6 0.786 -1.581 -0.258
C7 -0.282 -0.103 0.957
C8 0.572 0.285 -1.775
N9 -1.138 0.330 2.177
C10 0.951 -1.021 -1.629
C11 -0.052 1.380 -0.656
H12 -0.687 0.203 0.296
H13 0.018 -0.342 0.135
H14 -0.216 0.560 -0.197
H15 -0.209 0.041 -0.424
H16 2.051 -0.632 -1.042
H17 -0.057 0.037 -0.108
H18 -0.168 0.506 0.237
H19 -0.126 -0.526 0.692
H20 -0.160 0.111 0.283

CSC[SiH2]C(C)=O:

Energy above the relaxed shape: 0.140 eV

Positions:
C1 2.337 -1.021 0.208
S2 1.435 -0.088 1.450
C3 -0.126 -1.040 1.520
Si4 -1.430 0.091 0.764
C5 -0.853 0.434 -1.021
C6 -0.921 1.828 -1.584
O7 -0.374 -0.512 -1.649
H8 3.289 -0.512 0.067
H9 2.502 -2.041 0.596
H10 1.774 -1.002 -0.753
H11 -0.027 -1.941 0.904
H12 -0.353 -1.351 2.514
H13 -2.810 -0.607 0.647
H14 -1.589 1.329 1.550
H15 -1.938 2.189 -1.500
H16 -0.282 2.466 -1.051
H17 -0.618 1.849 -2.633

Forces:
C1 -0.376 -0.261 -0.461
S2 -0.160 0.082 0.247
C3 -0.113 0.366 -1.077
Si4 -0.890 -0.998 0.176
C5 0.720 -0.410 -0.343
C6 -0.651 -1.075 -1.306
O7 -0.442 0.711 0.363
H8 -0.004 -0.090 0.061
H9 -0.021 0.404 -0.441
H10 0.446 -0.258 0.720
H11 0.049 0.177 0.032
H12 -0.026 -0.122 0.765
H13 0.895 0.506 0.120
H14 0.050 0.021 -0.026
H15 -0.218 0.211 0.093
H16 0.815 0.887 0.989
H17 -0.076 -0.154 0.086